Bond dissociation enthalpy by substituent, computed (isolated molecules, 298.15 K, from a machine-learned potential, ±1.9 kJ/mol)

| substituent | molecule | product | bond dissociation enthalpy (kJ/mol) |
| --- | --- | --- | --- |
| amino | Nc1ccc(Br)cc1 | Nc1c[c]c(Br)cc1 + [H] | 476.2 |
| ethyl | CCc1ccc(Br)cc1 | CCc1c[c]c(Br)cc1 + [H] | 476.3 |
| benzyl | Brc1ccc(Cc2ccccc2)cc1 | Brc1[c]cc(Cc2ccccc2)cc1 + [H] | 476.4 |
| acetamido | CC(=O)Nc1ccc(Br)cc1 | CC(=O)Nc1c[c]c(Br)cc1 + [H] | 476.7 |
| mercapto | Sc1ccc(Br)cc1 | Sc1c[c]c(Br)cc1 + [H] | 476.8 |
| bromo | Brc1ccc(Br)cc1 | Brc1[c]cc(Br)cc1 + [H] | 477.6 |
| chloro | Clc1ccc(Br)cc1 | Clc1c[c]c(Br)cc1 + [H] | 478.0 |
| carboxy | O=C(O)c1ccc(Br)cc1 | O=C(O)c1c[c]c(Br)cc1 + [H] | 478.7 |

| substituent | molecule | product | bond dissociation enthalpy (kJ/mol) |
| --- | --- | --- | --- |
| H | COC(=O)CC=O | COC(=O)[CH]C=O + [H] | 379.4 |
| methyl | COC(=O)CC(C)=O | COC(=O)[CH]C(C)=O + [H] | 385.3 |
| carboxymethyl | COC(=O)CC(=O)CC(=O)O | COC(=O)[CH]C(=O)CC(=O)O + [H] | 385.8 |
| hydroxy | COC(=O)CC(=O)O | COC(=O)[CH]C(=O)O + [H] | 389.5 |
| chloromethyl | COC(=O)CC(=O)CCl | COC(=O)[CH]C(=O)CCl + [H] | 392.9 |
| cyanomethyl | COC(=O)CC(=O)CC#N | COC(=O)[CH]C(=O)CC#N + [H] | 393.1 |
| phenyl | COC(=O)CC(=O)c1ccccc1 | COC(=O)[CH]C(=O)c1ccccc1 + [H] | 400.1 |
| bromo | COC(=O)CC(=O)Br | COC(=O)[CH]C(=O)Br + [H] | 400.4 |